# Isomers (computed, isolated molecules, 298.15 K)

## C8H14N2 (±0.8 kJ/mol)

| isomer | enthalpy above the lowest of these (kJ/mol) |
| --- | --- |
| C1C[C@H]2NN[C@@H]3CC[C@]23C1 | 0 |
| C1C[C@H]2NN[C@H]3CC[C@@]23C1 | 67 |
| C1C[C@H]2NN[C@H]3CC[C@]23C1 | 120 |

## C7H10BNO2 (±0.9 kJ/mol)

| isomer | enthalpy above the lowest of these (kJ/mol) |
| --- | --- |
| N#CC/C=C\[C@H]1C[C@H]1B(O)O | 0 |
| N#CC/C=C/[C@H]1C[C@@H]1B(O)O | 5 |
| N#CC/C=C/[C@H]1C[C@H]1B(O)O | 8 |

## C10H10BCl (±2 kJ/mol)

| isomer | enthalpy above the lowest of these (kJ/mol) |
| --- | --- |
| CC#CBCc1ccc(Cl)cc1 | 0 |
| C#CCBCc1ccc(Cl)cc1 | 46 |